Enthalpies of isomers of C14H14BrN, computed (gas phase, 298.15 K, from a machine-learned potential, ±0.7 kcal/mol)

isomer	enthalpy above the lowest of these (kcal/mol)
Nc1ccc([C@@H](Br)Cc2ccccc2)cc1	0.0
BrCNc1cccc(Cc2ccccc2)c1	5.1
Br[C@@H](Cc1ccccc1)Cc1ccncc1	6.6
Br[C@@H](CCc1ccccc1)c1ccncc1	7.3
Brc1cccc(NCCc2ccccc2)c1	8.7
C=C[C@@H](Br)C[C@@H](C=C)c1ccc(C#N)cc1	36.9